Conformers (computed, isolated molecules, atoms numbered as in the SMILES, hydrogens last, from a machine-learned potential, ±0.1 kcal/mol)

O[C@H]1CC[C@H]2CCCC[C@@H]21:

| conformer | shape | energy above the lowest (kcal/mol) |
| --- | --- | --- |
| 1 | H11-O1-C2-C3 176°; C4 on C5 equatorial; C2 on C10 equatorial | 0.00 |
| 2 | H11-O1-C2-C3 67°; C4 on C5 equatorial; C2 on C10 equatorial | 0.15 |
| 3 | H11-O1-C2-C3 177° | 5.99 |
| 4 | H11-O1-C2-C3 65° | 6.25 |

O[C@H]1CC[C@@H]2CCCC[C@@H]21:

| conformer | shape | energy above the lowest (kcal/mol) |
| --- | --- | --- |
| 1 | H11-O1-C2-C3 70°; C4 on C5 equatorial; C2 on C10 axial | 0.00 |
| 2 | H11-O1-C2-C3 67° | 2.87 |
| 3 | H11-O1-C2-C3 178° | 2.92 |
| 4 | H11-O1-C2-C3 -172° | 4.64 |
| 5 | H11-O1-C2-C3 -60° | 5.53 |

C=C(C)CC(O)(O)SC:

| conformer | shape | energy above the lowest (kcal/mol) |
| --- | --- | --- |
| 1 | C1-C2-C4-C5 -93°; C2-C4-C5-O6 -69°; C4-C5-O6-H17 178°; C4-C5-O7-H18 -39°; C4-C5-S8-C9 -78° | 0.00 |
| 2 | C1-C2-C4-C5 -85°; C2-C4-C5-O6 55°; C4-C5-O6-H17 -46°; C4-C5-O7-H18 -179°; C4-C5-S8-C9 -59° | 0.88 |
| 3 | C1-C2-C4-C5 -125°; C2-C4-C5-O6 -69°; C4-C5-O6-H17 -61°; C4-C5-O7-H18 -177°; C4-C5-S8-C9 57° | 1.95 |
| 4 | C1-C2-C4-C5 27°; C2-C4-C5-O6 52°; C4-C5-O6-H17 -44°; C4-C5-O7-H18 -179°; C4-C5-S8-C9 63° | 2.37 |
| 5 | C1-C2-C4-C5 -113°; C2-C4-C5-O6 -65°; C4-C5-O6-H17 -174°; C4-C5-O7-H18 46°; C4-C5-S8-C9 -80° | 3.12 |